Computed reaction enthalpies from bond strengths (gas phase, 298.15 K, bond dissociation enthalpies in kJ/mol, ±3 kJ/mol):

CS(=O)(=O)c1ccc2ccc(C3CC3)nc2c1 + hydrogen fluoride (F) → CS(=O)(=O)c1ccc2ccc(F)nc2c1 + cyclopropane (C1CC1): ΔH 52.9 kJ/mol
  broken: C-C in CS(=O)(=O)c1ccc2ccc(C3CC3)nc2c1 464.3, F-H in hydrogen fluoride (F) 570.3
  formed: C-F in CS(=O)(=O)c1ccc2ccc(F)nc2c1 527.0, C-H in cyclopropane (C1CC1) 454.7